## Computed bonds broken and formed (isolated molecules, 298.15 K, bond dissociation enthalpies in kJ/mol, ±2 kJ/mol)

OCCOCCCl + BrBr → ClCCOCBr + OCBr
Broken: C-C in OCCOCCCl 357, Br-Br in BrBr 192
Formed: C-Br in ClCCOCBr 290, C-Br in OCBr 287
ΔH = 549 - 577 = -28 kJ/mol